Electron affinities of radicals (calculated, isolated molecules, 298.15 K, ±3 kJ/mol)

radical	anion	electron affinity (kJ/mol)
[CH2]S(=O)C(O)(C#N)CCF	[CH2-]S(=O)C(O)(C#N)CCF	263
[CH2]C(=O)C1CCCC1Cl	[CH2-]C(=O)C1CCCC1Cl	218
O=C([CH]c1ccccc1)C1NC1CNC1CCCCC1	O=C([CH-]c1ccccc1)C1NC1CNC1CCCCC1	245
O=C(Cc1ccccc1)[C]1NC1CNC1CCCCC1	O=C(Cc1ccccc1)[C-]1NC1CNC1CCCCC1	165
O=C(Cc1ccccc1)C1[N]C1CNC1CCCCC1	O=C(Cc1ccccc1)C1[N-]C1CNC1CCCCC1	147
O=C(Cc1ccccc1)C1NC1C[N]C1CCCCC1	O=C(Cc1ccccc1)C1NC1C[N-]C1CCCCC1	126